## Bonds broken and formed, computed (gas phase, 298.15 K, bond dissociation enthalpies in kJ/mol, ±2 kJ/mol)

CN(C)CNC(=O)CS(C)(=O)=O + methane, C → CCS(C)(=O)=O + CN(C)CNC=O: ΔH 39.0 kJ/mol
  broken: C-C in CN(C)CNC(=O)CS(C)(=O)=O 380.8, C-H in methane, C 438.0
  formed: C-C in CCS(C)(=O)=O 390.5, C-H in CN(C)CNC=O 389.3

CNC(=O)CB(O)O + chloromethane, CCl → dimethylamine, CNC + O=C(Cl)CB(O)O: ΔH 74.2 kJ/mol
  broken: N-C in CNC(=O)CB(O)O 417.0, C-Cl in chloromethane, CCl 349.7
  formed: N-C in dimethylamine, CNC 339.8, C-Cl in O=C(Cl)CB(O)O 352.7

CNC(=O)CC#N + hydrogen peroxide, OO → N#CCO + CNC(=O)O: ΔH -258.7 kJ/mol
  broken: C-C in CNC(=O)CC#N 337.0, O-O in hydrogen peroxide, OO 209.5
  formed: C-O in N#CCO 348.4, C-O in CNC(=O)O 456.8

CNC(=O)CC(=O)N=[N+]=[N-] + hydrogen bromide, Br → [N-]=[N+]=NC(=O)CC(=O)NCBr + hydrogen, [H][H]: ΔH 53.5 kJ/mol
  broken: C-H in CNC(=O)CC(=O)N=[N+]=[N-] 391.8, Br-H in hydrogen bromide, Br 364.7
  formed: C-Br in [N-]=[N+]=NC(=O)CC(=O)NCBr 267.6, H-H in hydrogen, [H][H] 435.4